# Computed heats of reaction (isolated molecules, 298.15 K, ±0.5 kcal/mol)

reaction: type, reaction enthalpy (kcal/mol)
COCC(=S)C(=O)O -> COCC=S + O=C=O: loss of carbon dioxide, -7.2
COCC(=S)C(=O)O + CN -> CNC(=O)C(=S)COC + O: condensation of the acid with methylamine, -9.4
COCC(=S)CC#N + ClCl -> COCC(=S)C(Cl)C#N + Cl: chlorination of a saturated carbon, -20.4
COCC(=S)CC#N + O -> COCC(=S)CC(N)=O: addition of water to the C≡N bond, -19.3
COCC(C)=S + ClCl -> CC(=S)COCCl + Cl: chlorination of a saturated carbon, -31.9
COCC(C)=S + ClCl -> COCC(=S)CCl + Cl: chlorination of a saturated carbon, -25.7
COCCC(=S)Cl + ClCl -> COC(Cl)CC(=S)Cl + Cl: chlorination of a saturated carbon, -33.6
COCCC(=S)Cl + C -> CCC(=S)Cl + COC: exchange of groups with methane, 5.0
COCCC(=S)[N+](=O)[O-] + C -> CCCOC + O=[N+]([O-])C=S: exchange of groups with methane, 9.1
COCCC(=S)[N+](=O)[O-] + 3 [H][H] -> COCCC(N)=S + 2 O: reduction of the nitro group with hydrogen, -130.3
COCCC(N)=S + C -> CCCOC + NC=S: exchange of groups with methane, 9.8
COCCC(N)=S + C -> CCC(N)=S + COC: exchange of groups with methane, 8.1